Electron affinities of radicals (computed, isolated molecules, 298.15 K, machine-learned potential, ±2 kJ/mol)

radical                                   anion                                      electron affinity (kJ/mol)
C[Si](C)(C)c1cc([N]Cc2nnsn2)cc(C(=O)O)c1  C[Si](C)(C)c1cc([N-]Cc2nnsn2)cc(C(=O)O)c1  230.2
[O]Cc1ccn[nH]1                            [O-]Cc1ccn[nH]1                            248.0
OCC1=CC=N[N]1                             OCc1ccn[n-]1                               317.3
C[Si](C)(C)c1cc(NCc2nnsn2)cc(C([O])=O)c1  C[Si](C)(C)c1cc(NCc2nnsn2)cc(C(=O)[O-])c1  352.2